# Reaction enthalpies from bond strengths (computed, isolated molecules, 298.15 K, bond dissociation enthalpies in kJ/mol, ±3 kJ/mol)

CN(C)c1cccc(NCC(=O)O)c1 + chloromethane (CCl) -> methane (C) + CN(C)c1cccc(NC(Cl)C(=O)O)c1; broken H-C in CN(C)c1cccc(NCC(=O)O)c1 324.7, C-Cl in chloromethane (CCl) 349.7; formed H-C in methane (C) 438.0, C-Cl in CN(C)c1cccc(NC(Cl)C(=O)O)c1 263.0; ΔH 674.4 - 701.0 = -26.6 kJ/mol